Proton affinities (computed, isolated molecules, 298.15 K, machine-learned potential, ±2 kJ/mol)

**CC(=O)CC(=S)OCC(F)F**

ion formed,atom,proton affinity (kJ/mol)
CC(=[OH+])CC(=S)OCC(F)F,O,854

**COc1csc(SC)n1**

ion formed,atom,proton affinity (kJ/mol)
COc1csc(SC)[nH+]1,N,935
COc1csc([SH+]C)n1,S,813
C[OH+]c1csc(SC)n1,O,782

**C1=C(Oc2ccccc2)CC1c1ccccc1**

ion formed,atom,proton affinity (kJ/mol)
C1=C([OH+]c2ccccc2)CC1c1ccccc1,O,777

**N#CCC(=O)SCCc1ccccc1**

ion formed,atom,proton affinity (kJ/mol)
N#CCC(=[OH+])SCCc1ccccc1,O,835
[NH+]#CCC(=O)SCCc1ccccc1,N,807
N#CCC(=O)[SH+]CCc1ccccc1,S,795

**N#Cc1cscc1[N+](=O)[O-]**

ion formed,atom,proton affinity (kJ/mol)
[NH+]#Cc1cscc1[N+](=O)[O-],N,797

**O=C(CCl)OCO**

ion formed,atom,proton affinity (kJ/mol)
OCOC(=[OH+])CCl,O,808

**C#Cc1c[nH]c(NC(C)=O)n1**

ion formed,atom,proton affinity (kJ/mol)
C#Cc1c[nH]c(NC(C)=O)[nH+]1,N,944
C#Cc1c[nH]c(NC(C)=[OH+])n1,O,895

**CC(=O)Oc1ccc2cccc([N+](=O)[O-])c2c1**

ion formed,atom,proton affinity (kJ/mol)
CC(=[OH+])Oc1ccc2cccc([N+](=O)[O-])c2c1,O,833

**Oc1ccnc(Br)n1**

ion formed,atom,proton affinity (kJ/mol)
Oc1cc[nH+]c(Br)n1,N,893
Oc1ccnc(Br)[nH+]1,N,859
[OH2+]c1ccnc(Br)n1,O,678

**CC(=O)c1cccc(NC(=O)CBr)c1**

ion formed,atom,proton affinity (kJ/mol)
CC(=[OH+])c1cccc(NC(=O)CBr)c1,O,867
CC(=O)c1cccc(NC(=[OH+])CBr)c1,O,859